Conformers, calculated (isolated molecules, atoms numbered as in the SMILES, hydrogens last, from a machine-learned potential, ±0.004 eV)

**CC(=O)S[C@]1(N(C)C)CCCC[C@H]2COC[C@]21C**

conformer	shape	energy above the lowest (eV)
1	C1-C2-S4-C5 176°; C2-S4-C5-N6 65°; S4-C5-N6-C7 19°	0.000
2	C1-C2-S4-C5 179°; C2-S4-C5-N6 -46°; S4-C5-N6-C7 -46°	0.035
3	C1-C2-S4-C5 172°; C2-S4-C5-N6 68°; S4-C5-N6-C7 -123°	0.045
4	C1-C2-S4-C5 -180°; C2-S4-C5-N6 65°; S4-C5-N6-C7 -123°	0.048
5	C1-C2-S4-C5 -179°; C2-S4-C5-N6 86°; S4-C5-N6-C7 -57°	0.053

**CC(=O)S[C@]1(N(C)C)CCCC[C@H]2COC[C@@]21C**

conformer	shape	energy above the lowest (eV)
1	C1-C2-S4-C5 175°; C2-S4-C5-N6 62°; S4-C5-N6-C7 29°	0.000
2	C1-C2-S4-C5 -178°; C2-S4-C5-N6 60°; S4-C5-N6-C7 -108°	0.003
3	C1-C2-S4-C5 -176°; C2-S4-C5-N6 172°; S4-C5-N6-C7 -78°	0.009
4	C1-C2-S4-C5 174°; C2-S4-C5-N6 73°; S4-C5-N6-C7 46°	0.074
5	C1-C2-S4-C5 -176°; C2-S4-C5-N6 62°; S4-C5-N6-C7 28°	0.099

**CC(=O)S[C@]1(N(C)C)CCCC[C@@H]2COC[C@]21C**

conformer	shape	energy above the lowest (eV)
1	C1-C2-S4-C5 178°; C2-S4-C5-N6 -76°; S4-C5-N6-C7 51°	0.000
2	C1-C2-S4-C5 176°; C2-S4-C5-N6 -50°; S4-C5-N6-C7 97°	0.058
3	C1-C2-S4-C5 175°; C2-S4-C5-N6 77°; S4-C5-N6-C7 -88°	0.096
4	C1-C2-S4-C5 174°; C2-S4-C5-N6 81°; S4-C5-N6-C7 46°	0.130

**CC(=O)S[C@]1(N(C)C)CCCC[C@@H]2COC[C@@]21C**

conformer	shape	energy above the lowest (eV)
1	C1-C2-S4-C5 177°; C2-S4-C5-N6 64°; S4-C5-N6-C7 24°	0.000
2	C1-C2-S4-C5 -170°; C2-S4-C5-N6 60°; S4-C5-N6-C7 62°	0.079
3	C1-C2-S4-C5 -179°; C2-S4-C5-N6 63°; S4-C5-N6-C7 61°	0.132
4	C1-C2-S4-C5 -179°; C2-S4-C5-N6 155°; S4-C5-N6-C7 77°	0.164
5	C1-C2-S4-C5 174°; C2-S4-C5-N6 92°; S4-C5-N6-C7 -67°	0.247

**CC(=O)S[C@H]1[C@H](CCO)CCCCC[C@H]1OC(F)(F)F**

conformer	shape	energy above the lowest (eV)
1	C1-C2-S4-C5 -179°; C2-S4-C5-C6 150°; C5-C6-C7-C8 157°; C6-C7-C8-O9 -59°; C7-C8-O9-H30 -57°	0.000
2	C1-C2-S4-C5 178°; C2-S4-C5-C6 81°; C5-C6-C7-C8 79°; C6-C7-C8-O9 -72°; C7-C8-O9-H30 87°; hydrogen bond O9-H···O3 1.89 Å	0.060
3	C1-C2-S4-C5 -177°; C2-S4-C5-C6 87°; C5-C6-C7-C8 78°; C6-C7-C8-O9 -177°; C7-C8-O9-H30 -59°	0.087
4	C1-C2-S4-C5 173°; C2-S4-C5-C6 134°; C5-C6-C7-C8 -57°; C6-C7-C8-O9 -180°; C7-C8-O9-H30 61°	0.115
5	C1-C2-S4-C5 177°; C2-S4-C5-C6 80°; C5-C6-C7-C8 -50°; C6-C7-C8-O9 -59°; C7-C8-O9-H30 -177°	0.148

**CC(=O)S[C@H]1C[C@]2([C@H](C)CN)CCO[C@H]12**

conformer	shape	energy above the lowest (eV)
1	C1-C2-S4-C5 176°; C2-S4-C5-C6 -58°; C6-C7-C8-C9 -70°; C7-C8-C10-N11 -164°; C8-C10-N11-H28 -175°	0.000
2	C1-C2-S4-C5 179°; C2-S4-C5-C6 73°; C6-C7-C8-C9 55°; C7-C8-C10-N11 -173°; C8-C10-N11-H28 -173°	0.048
3	C1-C2-S4-C5 -176°; C2-S4-C5-C6 70°; C6-C7-C8-C9 46°; C7-C8-C10-N11 63°; C8-C10-N11-H28 170°	0.049
4	C1-C2-S4-C5 -177°; C2-S4-C5-C6 69°; C6-C7-C8-C9 -70°; C7-C8-C10-N11 81°; C8-C10-N11-H28 -172°	0.078
5	C1-C2-S4-C5 -177°; C2-S4-C5-C6 71°; C6-C7-C8-C9 -66°; C7-C8-C10-N11 -170°; C8-C10-N11-H28 -175°	0.103